Computed bond dissociation enthalpy by substituent (isolated molecules, 298.15 K, from a machine-learned potential, ±0.5 kcal/mol)

substituent    molecule                product                          bond dissociation enthalpy (kcal/mol)
carboxy        CC(C)CC#CCC(=O)O        CC(C)CC#C[CH]C(=O)O + [H]        84.1
methylthio     CSCC#CCC(C)C            CS[CH]C#CCC(C)C + [H]            84.0
nitro          CC(C)CC#CC[N+](=O)[O-]  CC(C)CC#C[CH][N+](=O)[O-] + [H]  86.0
H              CC#CCC(C)C              [CH2]C#CCC(C)C + [H]             90.7
ethynyl        C#CCC#CCC(C)C           C#C[CH]C#CCC(C)C + [H]           80.2
hydroxymethyl  CC(C)CC#CCCO            CC(C)CC#C[CH]CO + [H]            90.2
formyl         CC(C)CC#CCC=O           CC(C)CC#C[CH]C=O + [H]           81.6
methoxy        COCC#CCC(C)C            CO[CH]C#CCC(C)C + [H]            85.4
vinyl          C=CCC#CCC(C)C           C=C[CH]C#CCC(C)C + [H]           78.4
tert-butyl     CC(C)CC#CCC(C)(C)C      CC(C)CC#C[CH]C(C)(C)C + [H]      89.6
aminomethyl    CC(C)CC#CCCN            CC(C)CC#C[CH]CN + [H]            89.1
acetamido      CC(=O)NCC#CCC(C)C       CC(=O)N[CH]C#CCC(C)C + [H]       82.1

substituent      molecule                        product                                  bond dissociation enthalpy (kcal/mol)
fluoro           COC(=O)CC(=O)N(C)CF             COC(=O)[CH]C(=O)N(C)CF + [H]             96.0
methoxy          COCN(C)C(=O)CC(=O)OC            COCN(C)C(=O)[CH]C(=O)OC + [H]            95.0
carboxy          COC(=O)CC(=O)N(C)CC(=O)O        COC(=O)[CH]C(=O)N(C)CC(=O)O + [H]        95.5
trifluoromethyl  COC(=O)CC(=O)N(C)CC(F)(F)F      COC(=O)[CH]C(=O)N(C)CC(F)(F)F + [H]      95.4
nitro            COC(=O)CC(=O)N(C)C[N+](=O)[O-]  COC(=O)[CH]C(=O)N(C)C[N+](=O)[O-] + [H]  96.4
methylthio       COC(=O)CC(=O)N(C)CSC            COC(=O)[CH]C(=O)N(C)CSC + [H]            95.0
acetoxy          COC(=O)CC(=O)N(C)COC(C)=O       COC(=O)[CH]C(=O)N(C)COC(C)=O + [H]       95.9
mercapto         COC(=O)CC(=O)N(C)CS             COC(=O)[CH]C(=O)N(C)CS + [H]             94.8
methoxycarbonyl  COC(=O)CC(=O)N(C)CC(=O)OC       COC(=O)[CH]C(=O)N(C)CC(=O)OC + [H]       95.0
formyl           COC(=O)CC(=O)N(C)CC=O           COC(=O)[CH]C(=O)N(C)CC=O + [H]           95.6
phenyl           COC(=O)CC(=O)N(C)Cc1ccccc1      COC(=O)[CH]C(=O)N(C)Cc1ccccc1 + [H]      95.0
H                COC(=O)CC(=O)N(C)C              COC(=O)[CH]C(=O)N(C)C + [H]              94.7

substituent  molecule                           product                                     bond dissociation enthalpy (kcal/mol)
chloro       CS(=O)(=O)N1CC(Cl)CC1=O            CS(=O)(=O)N1[CH]C(Cl)CC1=O + [H]            93.7
bromo        CS(=O)(=O)N1CC(Br)CC1=O            CS(=O)(=O)N1[CH]C(Br)CC1=O + [H]            91.6
benzyl       CS(=O)(=O)N1CC(Cc2ccccc2)CC1=O     CS(=O)(=O)N1[CH]C(Cc2ccccc2)CC1=O + [H]     95.0
phenyl       CS(=O)(=O)N1CC(c2ccccc2)CC1=O      CS(=O)(=O)N1[CH]C(c2ccccc2)CC1=O + [H]      95.7
H            CS(=O)(=O)N1CCCC1=O                CS(=O)(=O)N1[CH]CCC1=O + [H]                95.8
nitro        CS(=O)(=O)N1CC([N+](=O)[O-])CC1=O  CS(=O)(=O)N1[CH]C([N+](=O)[O-])CC1=O + [H]  93.8
acetyl       CC(=O)C1CC(=O)N(S(C)(=O)=O)C1      CC(=O)C1[CH]N(S(C)(=O)=O)C(=O)C1 + [H]      94.0
hydroxy      CS(=O)(=O)N1CC(O)CC1=O             CS(=O)(=O)N1[CH]C(O)CC1=O + [H]             96.0
formyl       CS(=O)(=O)N1CC(C=O)CC1=O           CS(=O)(=O)N1[CH]C(C=O)CC1=O + [H]           94.5
carbamoyl    CS(=O)(=O)N1CC(C(N)=O)CC1=O        CS(=O)(=O)N1[CH]C(C(N)=O)CC1=O + [H]        94.5
aminomethyl  CS(=O)(=O)N1CC(CN)CC1=O            CS(=O)(=O)N1[CH]C(CN)CC1=O + [H]            95.5
cyclopropyl  CS(=O)(=O)N1CC(C2CC2)CC1=O         CS(=O)(=O)N1[CH]C(C2CC2)CC1=O + [H]         96.1